# Geometry (computed, gas phase, Å, at the energy minimum)

## C1C[C@@H]2COCS[C@]23CCCS[C@@H]3C1, C11H18OS2

32
C1C[C@@H]2COCS[C@]23CCCS[C@@H]3C1 C11H18OS2
C 0.2855 2.2806 1.3155
C 1.3545 1.6364 0.4420
C 1.3307 0.1196 0.6157
C 2.5109 -0.5328 -0.0902
O 2.6736 -1.8952 0.2599
C 1.5809 -2.6665 -0.1549
S 0.0212 -2.2712 0.6751
C -0.0407 -0.4889 0.2373
C -0.3978 -0.3090 -1.2467
C -1.7568 -0.8809 -1.6449
C -2.9086 -0.2575 -0.8741
S -2.7568 -0.5241 0.9076
C -1.0977 0.1667 1.1484
C -1.0928 1.6928 1.0297
H 0.5381 2.1041 2.3647
H 0.2672 3.3615 1.1703
H 2.3419 2.0097 0.7222
H 1.2035 1.9089 -0.6056
H 1.4641 -0.0914 1.6826
H 2.4237 -0.4357 -1.1798
H 3.4305 -0.0372 0.2169
H 1.7940 -3.7026 0.0948
H 1.4485 -2.5795 -1.2382
H 0.3712 -0.7724 -1.8654
H -0.3775 0.7562 -1.4903
H -1.9086 -0.7044 -2.7124
H -1.7598 -1.9584 -1.4825
H -2.9886 0.8108 -1.0818
H -3.8567 -0.7169 -1.1508
H -0.8517 -0.1028 2.1798
H -1.8315 2.0902 1.7255
H -1.4148 1.9900 0.0297

Rotational constants (GHz): 0.803, 0.546, 0.411

## CC(=O)c1cc(C(N)=O)ccn1, C8H8N2O2

20
CC(=O)c1cc(C(N)=O)ccn1 C8H8N2O2
C 2.3259 -0.4029 2.5843
C 1.9845 -0.4256 1.1241
O 2.7908 -0.7152 0.2641
C 0.5758 -0.0729 0.7324
C 0.2366 -0.0476 -0.6184
C -1.0644 0.2837 -0.9707
C -1.5546 0.3571 -2.3884
N -0.7655 -0.2318 -3.3237
O -2.5900 0.9295 -2.6666
C -1.9658 0.5819 0.0467
C -1.5324 0.5225 1.3640
N -0.2841 0.2024 1.7155
H 1.6918 -1.1049 3.1234
H 2.1176 0.5815 3.0000
H 3.3728 -0.6595 2.7068
H 1.0128 -0.2620 -1.3387
H -1.1240 -0.2706 -4.2607
H -0.0355 -0.8671 -3.0662
H -2.9794 0.8578 -0.2032
H -2.2128 0.7436 2.1754

Rotational constants (GHz): 1.935, 0.585, 0.453

## O=Cc1nnc(S(=O)(=O)[C@@]2(/C=C(/F)Cl)CNc3nsnc32)[nH]1, C9H6ClFN6O3S2

28
O=Cc1nnc(S(=O)(=O)[C@@]2(/C=C(/F)Cl)CNc3nsnc32)[nH]1 C9H6ClFN6O3S2
O -0.2481 -4.3328 2.0423
C -1.0579 -3.4936 2.3581
C -1.3713 -2.3618 1.4720
N -2.2350 -1.3991 1.7268
N -2.2130 -0.5415 0.6617
C -1.3376 -1.0267 -0.1916
S -0.7950 -0.2645 -1.6879
O -1.8964 0.3748 -2.3263
O -0.0154 -1.2615 -2.3520
C 0.3200 1.0168 -1.0280
C 0.9946 1.6168 -2.2271
C 2.0103 2.4666 -2.1429
F 2.5738 2.9803 -3.2251
Cl 2.7257 3.0318 -0.7032
C -0.5076 2.0303 -0.1517
N -0.1877 1.7606 1.2619
C 0.7549 0.7641 1.3067
N 1.3410 0.1363 2.2978
S 2.4053 -0.9025 1.5781
N 2.1038 -0.5625 -0.0023
C 1.1798 0.3642 0.0143
N -0.7795 -2.1681 0.2706
H -1.6046 -3.5076 3.3088
H 0.6502 1.3634 -3.2204
H -0.1969 3.0381 -0.4182
H -1.5748 1.9291 -0.3387
H -0.9700 1.6789 1.8914
H -0.0685 -2.7299 -0.1749

Rotational constants (GHz): 0.411, 0.196, 0.164